## Conformers, computed (isolated molecules, atoms numbered as in the SMILES, hydrogens last, ±0.4 kJ/mol)

### F/C=C\[C@H]1CCCCO[C@H]1Br

conformer,shape,ΔE (kJ/mol)
1,C2-C3-C4-C5 127°,0.0
2,C2-C3-C4-C5 117°,0.5
3,C2-C3-C4-C5 90°,7.2
4,C2-C3-C4-C5 130°,10.9
5,C2-C3-C4-C5 -27°,11.9

### F/C=C\[C@H]1CCCCO[C@@H]1Br

conformer,shape,ΔE (kJ/mol)
1,C2-C3-C4-C5 112°,0.0
2,C2-C3-C4-C5 108°,0.1
3,C2-C3-C4-C5 -61°,4.6
4,C2-C3-C4-C5 104°,4.8
5,C2-C3-C4-C5 111°,9.4

### C=CO[C@H](/C=C/c1cccs1)CCl

conformer,shape,ΔE (kJ/mol)
1,C1-C2-O3-C4 9°; C2-O3-C4-C5 -83°; O3-C4-C5-C6 -6°; C5-C6-C7-C8 -175°; O3-C4-C12-Cl13 -69°,0.0
2,C1-C2-O3-C4 0°; C2-O3-C4-C5 -75°; O3-C4-C5-C6 138°; C5-C6-C7-C8 -179°; O3-C4-C12-Cl13 -171°,0.6
3,C1-C2-O3-C4 -1°; C2-O3-C4-C5 -157°; O3-C4-C5-C6 3°; C5-C6-C7-C8 179°; O3-C4-C12-Cl13 -169°,1.0
4,C1-C2-O3-C4 -1°; C2-O3-C4-C5 -75°; O3-C4-C5-C6 133°; C5-C6-C7-C8 179°; O3-C4-C12-Cl13 67°,3.9
5,C1-C2-O3-C4 -1°; C2-O3-C4-C5 -157°; O3-C4-C5-C6 3°; C5-C6-C7-C8 -3°; O3-C4-C12-Cl13 -170°,5.4

### C=CO[C@H](/C=C\c1cccs1)CCl

conformer,shape,ΔE (kJ/mol)
1,C1-C2-O3-C4 2°; C2-O3-C4-C5 -159°; O3-C4-C5-C6 93°; C5-C6-C7-C8 -32°; O3-C4-C12-Cl13 -173°,0.0
2,C1-C2-O3-C4 -1°; C2-O3-C4-C5 -77°; O3-C4-C5-C6 132°; C5-C6-C7-C8 38°; O3-C4-C12-Cl13 65°,0.8
3,C1-C2-O3-C4 166°; C2-O3-C4-C5 -74°; O3-C4-C5-C6 146°; C5-C6-C7-C8 24°; O3-C4-C12-Cl13 -71°,2.7
4,C1-C2-O3-C4 4°; C2-O3-C4-C5 -160°; O3-C4-C5-C6 94°; C5-C6-C7-C8 -33°; O3-C4-C12-Cl13 61°,3.4

### CCc1cncc2nc([C@](C)(CNC(C)=O)[C@H](Cl)C(F)F)ccc12

conformer,shape,ΔE (kJ/mol)
1,C1-C2-C3-C4 -101°; N8-C9-C10-C11 164°; C9-C10-C12-N13 -71°; C10-C12-N13-C14 -120°; C12-N13-C14-C15 -178°; hydrogen bond N13-H···N8 2.19 Å,0.0
2,C1-C2-C3-C4 -102°; N8-C9-C10-C11 -174°; C9-C10-C12-N13 161°; C10-C12-N13-C14 -98°; C12-N13-C14-C15 -176°,12.4
3,C1-C2-C3-C4 0°; N8-C9-C10-C11 -56°; C9-C10-C12-N13 71°; C10-C12-N13-C14 -128°; C12-N13-C14-C15 -173°,14.6
4,C1-C2-C3-C4 -102°; N8-C9-C10-C11 -74°; C9-C10-C12-N13 -174°; C10-C12-N13-C14 -106°; C12-N13-C14-C15 -171°,17.3
5,C1-C2-C3-C4 -102°; N8-C9-C10-C11 -5°; C9-C10-C12-N13 48°; C10-C12-N13-C14 -114°; C12-N13-C14-C15 178°,19.2

### Cc1c[nH]nc1C[C@H]1CCc2ncccc2C[C@H]1NCNO

conformer,shape,ΔE (kJ/mol)
1,N5-C6-C7-C8 104°; C6-C7-C8-C9 -177°; C17-C18-N19-C20 -63°; C18-N19-C20-N21 101°; N19-C20-N21-O22 50°; hydrogen bond O22-H···N19 2.12 Å,0.0
2,N5-C6-C7-C8 74°; C6-C7-C8-C9 69°; C17-C18-N19-C20 -80°; C18-N19-C20-N21 144°; N19-C20-N21-O22 -52°; hydrogen bond O22-H···N19 2.13 Å,0.2
3,N5-C6-C7-C8 -58°; C6-C7-C8-C9 166°; C17-C18-N19-C20 -66°; C18-N19-C20-N21 104°; N19-C20-N21-O22 67°,1.9
4,N5-C6-C7-C8 -87°; C6-C7-C8-C9 -69°; C17-C18-N19-C20 -68°; C18-N19-C20-N21 -151°; N19-C20-N21-O22 52°; hydrogen bond N19-H···N5 2.18 Å; hydrogen bond O22-H···N19 2.10 Å,3.8
5,N5-C6-C7-C8 -60°; C6-C7-C8-C9 163°; C17-C18-N19-C20 -65°; C18-N19-C20-N21 -153°; N19-C20-N21-O22 51°; hydrogen bond O22-H···N19 2.08 Å,7.8